Calculated vibrations (isolated molecules, harmonic):

NNc1cccc(CCO)c1/C=C\c1ncccn1, C14H16N4O:

Harmonic vibrations (cm^-1): 22, 38, 58, 66, 86, 110, 134, 155, 182, 195, 210, 258, 289, 320, 357, 358, 392, 406, 447, 468, 501, 507, 532, 564, 585, 620, 641, 643, 665, 704, 733, 763, 787, 802, 808, 815, 828, 872, 888, 893, 916, 954, 980, 993, 1004, 1009, 1012, 1015, 1056, 1094, 1108, 1111, 1116, 1169, 1184, 1196, 1209, 1214, 1239, 1242, 1274, 1281, 1312, 1319, 1323, 1338, 1364, 1400, 1413, 1430, 1459, 1469, 1474, 1482, 1501, 1515, 1537, 1606, 1621, 1629, 1645, 1684, 1692, 2994, 3039, 3085, 3099, 3143, 3173, 3180, 3182, 3190, 3194, 3207, 3224, 3442, 3552, 3627, 3648
Zero-point energy: 755 kJ/mol
Entropy at 298.15 K (vibrations below 60 cm^-1 counted as 60): 548.0 J/(mol K)
Rotational constants (GHz): 0.517, 0.360, 0.273

CC(=O)Oc1ccc(-c2ccc(F)cc2)o1, C12H9FO3:

Harmonic vibrations (cm^-1): 22, 29, 64, 76, 81, 96, 180, 194, 242, 312, 341, 378, 380, 412, 418, 499, 517, 590, 591, 629, 636, 644, 676, 726, 759, 798, 826, 831, 847, 856, 909, 950, 958, 977, 1002, 1032, 1043, 1049, 1071, 1084, 1116, 1178, 1235, 1253, 1268, 1286, 1310, 1320, 1330, 1397, 1412, 1450, 1481, 1487, 1542, 1598, 1636, 1649, 1668, 1830, 3069, 3144, 3187, 3194, 3207, 3218, 3221, 3263, 3318
Zero-point energy: 484 kJ/mol
Entropy at 298.15 K (vibrations below 60 cm^-1 counted as 60): 496.8 J/(mol K)
Rotational constants (GHz): 2.004, 0.201, 0.183